Calculated deprotonation enthalpies (gas phase, 298.15 K, machine-learned potential, ±0.5 kcal/mol)

CC(C=O)CCc1ccccc1:

{"ion_formed": "C[C-](C=O)CCc1ccccc1", "atom": "C", "deprotonation_enthalpy_kcal_per_mol": 360.0}

CC(C=O)CN(C)C:

{"ion_formed": "C[C-](C=O)CN(C)C", "atom": "C", "deprotonation_enthalpy_kcal_per_mol": 360.2}

CC(C=O)CS(C)(=O)=O:

{"ion_formed": "C[C-](C=O)CS(C)(=O)=O", "atom": "C", "deprotonation_enthalpy_kcal_per_mol": 342.4}
{"ion_formed": "CC(C=O)[CH-]S(C)(=O)=O", "atom": "C", "deprotonation_enthalpy_kcal_per_mol": 357.5}
{"ion_formed": "[CH2-]S(=O)(=O)CC(C)C=O", "atom": "C", "deprotonation_enthalpy_kcal_per_mol": 361.8}

CC(C=[N+]=[N-])CS(C)(=O)=O:

{"ion_formed": "[CH2-]S(=O)(=O)CC(C)C=[N+]=[N-]", "atom": "C", "deprotonation_enthalpy_kcal_per_mol": 360.1}
{"ion_formed": "CC(C=[N+]=[N-])[CH-]S(C)(=O)=O", "atom": "C", "deprotonation_enthalpy_kcal_per_mol": 361.3}

CC(CBr)C(=O)O:

{"ion_formed": "CC(CBr)C(=O)[O-]", "atom": "O", "deprotonation_enthalpy_kcal_per_mol": 336.0}